## Conformers of CC(C)(c1n[nH]c(/C=N/O)n1)n1cnnn1 (calculated, isolated molecules, atoms numbered as in the SMILES, hydrogens last, machine-learned potential, ±0.4 kJ/mol)

conformer: shape | relative energy (kJ/mol)
1: C1-C2-C4-N5 130°; N6-C7-C8-N9 1°; C8-N9-O10-H25 -179°; C1-C2-N12-C13 128° | 0.00
2: C1-C2-C4-N5 128°; N6-C7-C8-N9 -179°; C8-N9-O10-H25 -180°; C1-C2-N12-C13 68° | 17.72